## Reaction thermochemistry (calculated, isolated molecules, 298.15 K, ±0.03 eV)

reaction	ΔH (eV)
Sc1ccoc1 + ClCl -> Sc1ccoc1Cl + Cl	-1.189
Sc1ccoc1 + O[N+](=O)[O-] -> O=[N+]([O-])c1occc1S + O	-1.214
Sc1ccoc1 + ClCl -> Sc1cocc1Cl + Cl	-1.177
Sc1ccoc1 + O[N+](=O)[O-] -> O=[N+]([O-])c1cc(S)co1 + O	-1.067
Sc1cocc1S + ClCl -> Sc1coc(Cl)c1S + Cl	-1.138
Sc1cocc1S + O[N+](=O)[O-] -> O=[N+]([O-])c1occ(S)c1S + O	-1.125
c1cc(C2CC2)co1 + [H][H] -> CCCc1ccoc1	-1.561
c1cc(C2CC2)co1 + ClCl -> ClC1CC1c1ccoc1 + Cl	-1.212
c1cc(C2CC2)co1 + O[N+](=O)[O-] -> O=[N+]([O-])c1cc(C2CC2)co1 + O	-1.127
c1cc(C2CC2)co1 + ClCl -> Clc1cocc1C1CC1 + Cl	-1.149